**Conformers, computed (gas phase, atoms numbered as in the SMILES, hydrogens last, machine-learned potential, ±0.1 kcal/mol)**

**CN[C@H]1CCCC[C@H](P(C)C)[C@H]([C@@H](C)c2ncno2)C1**

conformer	shape	energy above the lowest (kcal/mol)
1	C1-N2-C3-C4 74°; C7-C8-P9-C10 58°; C8-C12-C13-C14 52°; C12-C13-C15-N16 -59°	0.00
2	C1-N2-C3-C4 58°; C7-C8-P9-C10 165°; C8-C12-C13-C14 49°; C12-C13-C15-N16 -62°	0.44
3	C1-N2-C3-C4 81°; C7-C8-P9-C10 60°; C8-C12-C13-C14 163°; C12-C13-C15-N16 -76°	1.19
4	C1-N2-C3-C4 81°; C7-C8-P9-C10 60°; C8-C12-C13-C14 165°; C12-C13-C15-N16 115°	1.22
5	C1-N2-C3-C4 65°; C7-C8-P9-C10 77°; C8-C12-C13-C14 170°; C12-C13-C15-N16 -82°	1.30

**CN[C@H]1CCCC[C@H](P(C)C)[C@@H]([C@@H](C)c2ncno2)C1**

conformer	shape	energy above the lowest (kcal/mol)
1	C1-N2-C3-C4 167°; C7-C8-P9-C10 -42°; C8-C12-C13-C14 73°; C12-C13-C15-N16 -115°	0.00
2	C1-N2-C3-C4 155°; C7-C8-P9-C10 55°; C8-C12-C13-C14 49°; C12-C13-C15-N16 42°	1.22
3	C1-N2-C3-C4 67°; C7-C8-P9-C10 -43°; C8-C12-C13-C14 70°; C12-C13-C15-N16 -112°	1.63
4	C1-N2-C3-C4 151°; C7-C8-P9-C10 62°; C8-C12-C13-C14 -163°; C12-C13-C15-N16 -106°	1.76
5	C1-N2-C3-C4 58°; C7-C8-P9-C10 152°; C8-C12-C13-C14 73°; C12-C13-C15-N16 -114°	2.32

**CN[C@H]1CCCC[C@H](S(=O)(=O)Nc2ccc3ccccc3c2)C1**

conformer	shape	energy above the lowest (kcal/mol)
1	C1-N2-C3-C4 79°; C7-C8-S9-O10 60°; C8-S9-N12-C13 -52°; S9-N12-C13-C14 135°	0.00
2	C1-N2-C3-C4 78°; C7-C8-S9-O10 -72°; C8-S9-N12-C13 -53°; S9-N12-C13-C14 132°	0.01
3	C1-N2-C3-C4 64°; C7-C8-S9-O10 61°; C8-S9-N12-C13 -51°; S9-N12-C13-C14 139°	0.02
4	C1-N2-C3-C4 80°; C7-C8-S9-O10 -51°; C8-S9-N12-C13 49°; S9-N12-C13-C14 57°	0.05
5	C1-N2-C3-C4 177°; C7-C8-S9-O10 -179°; C8-S9-N12-C13 -61°; S9-N12-C13-C14 127°	1.49